## Enthalpies of isomers, calculated (isolated molecules, 298.15 K, machine-learned potential, ±0.012 eV)

### C14H26O2Si

isomer,ΔH relative to the lowest isomer listed (eV)
C[Si](C)(C)[C@H]1O[C@H](C=O)C[C@@H]2CCCCC[C@H]21,0.087
C[Si](C)(C)[C@H]1O[C@H](C=O)C[C@H]2CCCCC[C@H]21,0.000
C[Si](C)(C)[C@H]1O[C@H](C=O)C[C@@H]2CCCCC[C@@H]21,0.045
C[Si](C)(C)[C@H]1O[C@H](C=O)C[C@H]2CCCCC[C@@H]21,0.192

### C15H26F3N3OS2

isomer,ΔH relative to the lowest isomer listed (eV)
FC(F)(F)O[C@H]1CN[C@@H]2[C@H](CSCN2CNC2CCCCC2)SC1,0.323
FC(F)(F)O[C@H]1CN[C@H]2[C@@H](CSCN2CNC2CCCCC2)SC1,0.138
FC(F)(F)O[C@H]1CN[C@@H]2[C@@H](CSCN2CNC2CCCCC2)SC1,0.000
FC(F)(F)O[C@H]1CN[C@H]2[C@H](CSCN2CNC2CCCCC2)SC1,0.289

### C13H14O3

isomer,ΔH relative to the lowest isomer listed (eV)
O=C(/C=C\[C@H]1CO1)OCCc1ccccc1,0.033
O=C(/C=C/[C@H]1CO1)OCCc1ccccc1,0.000